# Tautomers (calculated, isolated molecules, 298.15 K, machine-learned potential, ±1.9 kJ/mol)

tautomer A	tautomer B	ΔH (A to B) (kJ/mol)	ΔG (A to B) (kJ/mol)
NCC=CC(=O)CBr	NCC=CC(O)=CBr	25	27
COC(=O)c1cc(N(C)C)ccc1S	COC(=O)C1C=C(N(C)C)C=CC1=S	114	114
COC(=O)c1cc(N(C)C)ccc1S	COC(=O)C1=CC(N(C)C)=CCC1=S	114	113
COC(=O)c1nc(Cl)c[nH]1	COC(O)=C1N=CC(Cl)=N1	87	90
COC(=O)c1nc(Cl)c[nH]1	COC(=O)c1ncc(Cl)[nH]1	8	7
COC(=O)c1nc(Cl)c[nH]1	COC(=O)C1N=CC(Cl)=N1	84	83
CSC(=S)Cc1ccc(C)cc1	CSC(S)=Cc1ccc(C)cc1	34	32
CCOC(=O)C(O)CN	CCOC(O)C(=O)CN	69	65
CCOC(=O)C(O)CN	CCOC(O)C(O)C=N	87	87
CCOC(=O)C(O)CN	CCOC(O)=C(O)CN	107	108
CCOC(=O)C(O)CN	CCOC(O)C(O)=CN	91	89
CC(=O)NCOC(=O)C(N)C(C)(C)C	C=C(O)NCOC(O)C(=N)C(C)(C)C	185	189
CC(=O)NCOC(=O)C(N)C(C)(C)C	CC(=O)NCOC(O)=C(N)C(C)(C)C	99	104
CC(=O)NCOC(=O)C(N)C(C)(C)C	CC(O)=NCOC(O)=C(N)C(C)(C)C	174	176
CC(=O)NCOC(=O)C(N)C(C)(C)C	CC(O)=NCOC(O)C(=N)C(C)(C)C	140	142